**Reaction enthalpies from bond strengths (computed, gas phase, 298.15 K, bond dissociation enthalpies in kJ/mol, machine-learned potential, ±2 kJ/mol)**

CS(=O)(=O)C1CCCO1 + O (water) → CS(=O)(=O)C1CC(O)CO1 + [H][H] (hydrogen)
Broken: C-H in CS(=O)(=O)C1CCCO1 413.6, O-H in O (water) 496.4
Formed: C-O in CS(=O)(=O)C1CC(O)CO1 404.2, H-H in [H][H] (hydrogen) 435.4
ΔH = 910.0 - 839.6 = 70.4 kJ/mol

CSC1CCCO1 + [H][H] (hydrogen) → C (methane) + SC1CCCO1
Broken: C-S in CSC1CCCO1 314.3, H-H in [H][H] (hydrogen) 435.4
Formed: C-H in C (methane) 438.0, S-H in SC1CCCO1 367.3
ΔH = 749.7 - 805.3 = -55.6 kJ/mol